## Geometry (calculated, gas phase, Å, at the energy minimum)

40
C11H16BFN4O5S2
C -2.919 4.642 -1.151
F 2.704 -0.631 2.087
C -2.569 3.418 -0.727
C 1.622 -3.511 -0.011
N -1.029 2.914 -2.653
C 1.729 -1.468 1.531
O 1.423 -0.527 -3.179
C 2.427 -2.296 0.451
H -3.620 5.230 -0.576
O -0.437 -1.528 -1.866
H 2.774 -1.665 -1.542
H 2.972 0.933 -0.906
H -4.362 3.195 2.087
B -3.169 2.830 0.613
H 0.523 -1.520 3.278
H 1.930 -2.581 3.316
N 2.592 -1.303 -0.615
H 2.211 -4.083 -0.728
S 0.527 -0.484 -2.063
H 3.401 -2.617 0.820
C 0.786 -0.580 0.733
H 0.559 0.344 1.256
H -2.215 1.163 0.498
S 1.213 -4.625 1.343
C -1.621 2.600 -1.482
N -1.196 1.398 -1.109
H 0.705 -3.197 -0.511
H -0.122 -3.927 3.158
H -2.531 5.094 -2.056
H -0.137 -1.115 0.512
C 1.564 -0.307 -0.552
O -4.044 3.623 1.289
H -1.137 3.738 -3.217
O -2.844 1.607 1.089
H -0.604 -3.109 1.678
C -0.342 1.050 -2.103
C 1.112 -2.227 2.689
O 2.065 1.000 -0.593
C 0.256 -3.414 2.276
N -0.198 1.935 -3.065
SMILES: C=C(B(O)O)c1nc(S(=O)(=O)[C@@]2(O)C[C@@]3(F)CCSC[C@H]3N2)n[nH]1

40
C11H16BFN4O5S2
O -5.179 -0.647 -4.416
H 4.753 1.059 2.627
C 3.216 -1.482 3.088
C -3.707 0.855 -3.058
H 4.067 -0.241 -0.058
S -1.310 -0.102 1.431
N -2.696 0.088 -0.938
C 0.307 -0.778 0.931
H 5.914 0.463 1.443
H -3.784 -1.347 -1.655
H -0.439 -2.430 0.331
O -4.342 -1.565 -2.418
C -2.877 1.019 -1.867
C 2.340 -1.242 1.883
N -1.523 1.928 -0.349
O -2.181 -1.214 1.654
H 3.091 -2.494 3.467
H -5.587 -1.513 -4.479
C -1.875 0.692 -0.046
H 1.541 0.027 -0.641
H 0.883 1.293 0.417
H -2.096 3.001 -1.982
N 0.896 -1.383 2.120
C 3.862 0.457 0.755
H -3.380 2.822 -3.834
C 2.489 0.166 1.311
C 4.915 0.314 1.850
S 4.955 -1.335 2.599
H -4.474 1.710 -4.815
H 2.987 -0.774 3.885
N -2.170 2.116 -1.513
C 1.288 0.284 0.386
C -3.854 1.853 -3.942
O 0.082 -1.722 -0.068
O -1.095 0.898 2.429
B -4.434 -0.533 -3.282
H 3.884 1.471 0.351
H 0.645 -0.825 2.934
F 2.271 1.060 2.374
H 2.615 -1.950 1.098
SMILES: C=C(B(O)O)c1nc(S(=O)(=O)[C@@]2(O)C[C@]3(F)CCSC[C@H]3N2)n[nH]1

24
C8H13O2P
H -1.768 -2.495 0.492
H 1.476 -1.887 0.646
C -0.343 2.854 0.885
H -0.086 -0.486 -2.671
H -0.922 -0.940 0.574
O -0.866 1.253 -1.434
C 1.258 -2.761 0.034
H 1.281 2.914 -0.529
P -0.059 -2.422 -1.200
H 1.493 1.701 0.728
H 1.543 -1.177 -2.514
O 1.046 0.124 -1.041
C 0.760 2.173 0.079
H -1.106 3.229 0.204
H 2.166 -3.080 -0.476
H -1.871 0.466 3.306
C 0.639 -0.901 -1.974
H -2.118 -1.238 -0.699
C -0.958 1.935 1.842
H 0.073 3.706 1.422
C -1.435 1.150 2.622
C 0.194 1.149 -0.874
C -1.330 -1.692 -0.101
H 0.932 -3.576 0.678
SMILES: C#CCCC(=O)OCP(C)C

23
C7H9ClN4OS
H -1.109 -0.712 0.632
H 0.603 -2.192 -0.567
O -3.407 -0.950 -0.020
C -0.197 1.839 -0.099
N 1.217 1.755 -0.074
Cl -0.935 1.863 1.594
H -4.338 -1.181 -0.006
C 1.542 -0.660 0.312
H 4.198 -0.274 2.529
C -0.778 -0.674 -0.410
H -0.462 2.812 -0.498
H -1.961 1.017 -0.927
H -0.509 0.817 -1.928
N 0.589 -1.183 -0.566
C -1.669 -1.547 -1.242
N 2.866 0.900 1.406
H 1.643 2.603 0.269
S 2.580 -1.638 1.283
C -0.901 0.766 -0.911
C 3.360 -0.215 1.854
C 1.837 0.657 0.536
H -1.240 -2.092 -2.075
N -2.925 -1.709 -1.094
SMILES: O/N=C\[C@@H]1C[C@@H](Cl)Nc2ncsc2N1

23
C7H9ClN4OS
H 4.460 -0.559 0.374
H 1.459 -1.973 -0.537
N -2.740 1.319 -0.807
C 0.894 -0.483 0.871
C 0.528 -1.579 -0.133
H -3.453 3.210 -0.233
O 3.518 -0.677 0.511
C -1.191 0.790 0.839
H 1.285 1.568 0.035
Cl 0.477 -0.085 -2.448
H -2.312 -0.839 -1.755
S -1.705 2.380 1.279
N -1.684 -0.809 -0.964
C -2.789 2.380 -0.058
H -0.038 0.456 2.453
H 1.498 -0.986 1.626
C 1.744 0.627 0.308
C -1.838 0.418 -0.308
H 0.029 -2.372 0.427
N 3.010 0.590 0.162
C -0.382 -1.254 -1.306
H -0.489 -2.149 -1.911
N -0.283 0.028 1.574
SMILES: O/N=C\[C@@H]1C[C@H](Cl)Nc2ncsc2N1

39
C16H16ClF2N3O
H 3.275 -2.622 -0.115
Cl -0.543 3.680 -0.899
H -1.613 -4.641 -4.345
F -0.831 -0.288 -3.773
C -1.016 -0.385 -2.428
H 0.525 1.604 5.310
H -1.269 5.552 1.024
C 1.740 -2.869 -1.583
C -0.602 -4.562 -4.739
C 0.354 -4.150 -3.649
C -1.024 4.596 2.922
H 2.109 -3.829 -1.904
H -1.207 1.294 5.255
C 2.395 -2.183 -0.563
H 1.376 -4.068 -4.029
H 2.464 -0.413 0.654
C 0.809 -0.386 -0.717
H -1.335 5.450 3.507
C 0.162 -1.036 -1.769
C -0.448 2.016 5.562
C 1.940 -0.954 -0.120
N 0.328 0.877 -0.319
C 0.240 1.111 0.930
N -0.621 3.302 4.918
H 0.349 -4.871 -2.827
C 0.621 -2.297 -2.185
H -0.501 2.163 6.637
H -0.308 -5.527 -5.149
H -1.173 3.982 5.406
C -0.984 4.654 1.552
C -0.637 3.394 3.552
C -0.569 3.537 0.818
C -0.207 2.386 1.512
N -0.250 2.332 2.861
H 0.475 0.360 1.689
O -0.082 -2.883 -3.176
H -1.188 0.615 -2.041
H -0.601 -3.825 -5.539
F -2.152 -1.115 -2.238
SMILES: CCOc1cccc(/N=C/c2nc(NC)ccc2Cl)c1C(F)F